## Reaction enthalpies from bond strengths, calculated (gas phase, 298.15 K, bond dissociation enthalpies in kJ/mol, ±2 kJ/mol)

CC(C)(C)CNC(=O)NCC(N)=O + hydrogen chloride, Cl → NC(=O)Cl + CNC(=O)NCC(C)(C)C: ΔH 34.8 kJ/mol
  broken: C-C in CC(C)(C)CNC(=O)NCC(N)=O 347.7, Cl-H in hydrogen chloride, Cl 431.1
  formed: C-Cl in NC(=O)Cl 353.2, C-H in CNC(=O)NCC(C)(C)C 390.8